# Computed bonds broken and formed (gas phase, 298.15 K, bond dissociation enthalpies in kJ/mol, ±2 kJ/mol)

CCC(=O)CC(C)=O + hydrogen bromide, Br → CCC(=O)CC(=O)Br + methane, C; broken C-C in CCC(=O)CC(C)=O 358, Br-H in hydrogen bromide, Br 365; formed C-Br in CCC(=O)CC(=O)Br 285, C-H in methane, C 438; ΔH 723 - 723 = 0 kJ/mol

2-aminomethylpyridine, NCc1ccccn1 + hydrogen chloride, Cl → NCc1ccc(Cl)cn1 + hydrogen, [H][H]; broken C-H in 2-aminomethylpyridine, NCc1ccccn1 474, Cl-H in hydrogen chloride, Cl 431; formed C-Cl in NCc1ccc(Cl)cn1 405, H-H in hydrogen, [H][H] 435; ΔH 905 - 840 = 65 kJ/mol